**Reaction enthalpies from bond strengths (computed, gas phase, 298.15 K, bond dissociation enthalpies in kJ/mol, from a machine-learned potential, ±2 kJ/mol)**

Clc1ccc(CCCc2cccs2)cc1 + S → SCc1cccs1 + CCc1ccc(Cl)cc1: ΔH 27.0 kJ/mol
  broken: C-C in Clc1ccc(CCCc2cccs2)cc1 320.2, S-H in S 380.5
  formed: C-S in SCc1cccs1 247.8, C-H in CCc1ccc(Cl)cc1 425.9

FC(F)(F)CCCC1CC1 + CCl → CC(F)(F)F + ClCCCC1CC1: ΔH -12.1 kJ/mol
  broken: C-C in FC(F)(F)CCCC1CC1 426.3, C-Cl in CCl 349.7
  formed: C-C in CC(F)(F)F 430.4, C-Cl in ClCCCC1CC1 357.7

FC(F)(F)OCCCC1CO1 + O → OCCCOC(F)(F)F + C1CO1: ΔH 67.2 kJ/mol
  broken: C-C in FC(F)(F)OCCCC1CO1 403.2, O-H in O 496.4
  formed: C-O in OCCCOC(F)(F)F 397.6, C-H in C1CO1 434.8

FC(F)CCCCl + N → NCC(F)F + CCCl: ΔH 36.7 kJ/mol
  broken: C-C in FC(F)CCCCl 383.3, N-H in N 448.6
  formed: C-N in NCC(F)F 370.5, C-H in CCCl 424.7

FCCCCCc1ccccc1 + N → NCCF + CCCc1ccccc1: ΔH 37.7 kJ/mol
  broken: C-C in FCCCCCc1ccccc1 377.8, N-H in N 448.6
  formed: C-N in NCCF 364.2, C-H in CCCc1ccccc1 424.5